Calculated heats of reaction (isolated molecules, 298.15 K, from a machine-learned potential, ±3 kJ/mol):

| reaction | ΔH (kJ/mol) |
| --- | --- |
| CC(=O)CSCF + O (water) → CC(O)(O)CSCF | -28.0 |
| CC(=O)CSCF + CN (methylamine) → CN=C(C)CSCF + O (water) | -1.4 |
| CC(=O)CSCF + NO (hydroxylamine) → CC(CSCF)=NO + O (water) | -49.2 |
| CC(=O)CSCF + C#N (hydrogen cyanide) → CC(O)(C#N)CSCF | -47.8 |
| CC(=O)CSCF + ClCl (chlorine) → CC(=O)CSC(F)Cl + Cl (hydrogen chloride) | -114.8 |
| CC(=O)CSCF + CO (methanol) → COC(C)(O)CSCF | -41.2 |
| CC(=O)CSCF + [H][H] (hydrogen) → CC(O)CSCF | -66.8 |
| CC(=O)CSCF + ClCl (chlorine) → O=C(CCl)CSCF + Cl (hydrogen chloride) | -104.1 |
| O=C(O)Cc1cccnc1 (3-carboxymethylpyridine) + O[N+](=O)[O-] (nitric acid) → O=C(O)Cc1cnccc1[N+](=O)[O-] + O (water) | -116.0 |
| O=C(O)Cc1cccnc1 (3-carboxymethylpyridine) + ClCl (chlorine) → O=C(O)Cc1cccnc1Cl + Cl (hydrogen chloride) | -131.5 |
| O=C(O)Cc1cccnc1 (3-carboxymethylpyridine) + C (methane) → CC(=O)O (acetic acid) + Cc1cccnc1 (3-methylpyridine) | 2.4 |
| O=C(O)Cc1cccnc1 (3-carboxymethylpyridine) + CN (methylamine) → CNC(=O)Cc1cccnc1 + O (water) | -32.4 |
| O=C(O)Cc1cccnc1 (3-carboxymethylpyridine) + C (methane) → CCc1cccnc1 (3-ethylpyridine) + O=CO (formic acid) | 33.6 |
| O=C(O)Cc1cccnc1 (3-carboxymethylpyridine) + ClCl (chlorine) → O=C(O)C(Cl)c1cccnc1 + Cl (hydrogen chloride) | -102.3 |
| O=C(O)Cc1cccnc1 (3-carboxymethylpyridine) → Cc1cccnc1 (3-methylpyridine) + O=C=O (carbon dioxide) | -35.6 |
| O=C(O)Cc1cccnc1 (3-carboxymethylpyridine) + CO (methanol) → COC(=O)Cc1cccnc1 + O (water) | -22.2 |
| OB(O)OCCl + ClCl (chlorine) → OB(O)OC(Cl)Cl + Cl (hydrogen chloride) | -107.9 |
| OB(O)OCCl + O (water) → OCOB(O)O + Cl (hydrogen chloride) | 2.5 |
| CC(C)C1CCC(CN)CC1 + ClCl (chlorine) → CC(C)C1CCC(CN)CC1Cl + Cl (hydrogen chloride) | -137.2 |
| CC(C)C1CCC(CN)CC1 + C (methane) → CC1CCC(C(C)C)CC1 + CN (methylamine) | 17.1 |
| CC(C)C1CCC(CN)CC1 + ClCl (chlorine) → CC(C)C1CCC(CN)C(Cl)C1 + Cl (hydrogen chloride) | -137.9 |
| OCc1cscc1S + O[N+](=O)[O-] (nitric acid) → O=[N+]([O-])c1scc(CO)c1S + O (water) | -110.1 |
| OCc1cscc1S + C (methane) → CO (methanol) + Cc1cscc1S | 25.4 |
| OCc1cscc1S + O[N+](=O)[O-] (nitric acid) → O=[N+]([O-])c1scc(S)c1CO + O (water) | -105.8 |
| OCc1cscc1S + ClCl (chlorine) → OCc1csc(Cl)c1S + Cl (hydrogen chloride) | -106.0 |
| OCc1cscc1S → O=Cc1cscc1S + [H][H] (hydrogen) | 62.6 |
| OCc1cscc1S + ClCl (chlorine) → OC(Cl)c1cscc1S + Cl (hydrogen chloride) | -133.0 |
| OCc1cscc1S + ClCl (chlorine) → OCc1c(S)csc1Cl + Cl (hydrogen chloride) | -106.8 |
| CC#CCC(=O)CC1CC1 + [H][H] (hydrogen) → CC#CCC(O)CC1CC1 | -68.7 |
| CC#CCC(=O)CC1CC1 + ClCl (chlorine) → CC#CCC(=O)CC1(Cl)CC1 + Cl (hydrogen chloride) | -121.1 |
| CC#CCC(=O)CC1CC1 + CO (methanol) → CC#CCC(O)(CC1CC1)OC | -42.9 |
| CC#CCC(=O)CC1CC1 + C (methane) → CC#CC + CC(=O)CC1CC1 ((2-oxopropyl)cyclopropane) | 5.2 |
| CC#CCC(=O)CC1CC1 + O (water) → CC#CCC(O)(O)CC1CC1 | -33.0 |
| CC#CCC(=O)CC1CC1 + C#N (hydrogen cyanide) → CC#CCC(O)(C#N)CC1CC1 | -55.3 |
| CC#CCC(=O)CC1CC1 + [H][H] (hydrogen) → CC=CCC(=O)CC1CC1 | -163.2 |
| CC#CCC(=O)CC1CC1 + ClCl (chlorine) → CC#CCC(=O)C(Cl)C1CC1 + Cl (hydrogen chloride) | -119.0 |
| CN(C)c1ccc(C(C)(C)C)cc1 + O[N+](=O)[O-] (nitric acid) → CN(C)c1ccc(C(C)(C)C)c([N+](=O)[O-])c1 + O (water) | -105.8 |
| CN(C)c1ccc(C(C)(C)C)cc1 + O[N+](=O)[O-] (nitric acid) → CN(C)c1ccc(C(C)(C)C)cc1[N+](=O)[O-] + O (water) | -107.2 |
| CN(C)c1ccc(C(C)(C)C)cc1 + C (methane) → CC (ethane) + CC(C)c1ccc(N(C)C)cc1 | 16.2 |
| CN(C)c1ccc(C(C)(C)C)cc1 + ClCl (chlorine) → CN(C)c1ccc(C(C)(C)C)c(Cl)c1 + Cl (hydrogen chloride) | -112.7 |
| CN(C)c1ccc(C(C)(C)C)cc1 + ClCl (chlorine) → CN(CCl)c1ccc(C(C)(C)C)cc1 + Cl (hydrogen chloride) | -140.4 |
| CN(C)c1ccc(C(C)(C)C)cc1 + ClCl (chlorine) → CN(C)c1ccc(C(C)(C)CCl)cc1 + Cl (hydrogen chloride) | -121.8 |
| CN(C)c1ccc(C(C)(C)C)cc1 + ClCl (chlorine) → CN(C)c1ccc(C(C)(C)C)cc1Cl + Cl (hydrogen chloride) | -118.0 |